Geometry (calculated, gas phase, Å, at the energy minimum):

40
C16H19N3O2
H -0.313 2.475 -1.388
C -0.404 -1.278 -2.598
C -1.565 -0.871 3.110
C -1.565 0.936 -2.279
C 1.715 1.664 3.561
O 0.380 0.181 -0.193
H 1.369 -0.305 -3.320
C -1.104 -0.604 4.371
N 0.237 -2.171 -4.815
O 1.123 2.086 0.746
H 3.006 2.537 5.014
C 0.597 0.815 3.367
H 0.545 -3.004 -5.297
C 0.026 0.451 2.108
N -1.004 -0.358 1.988
C 0.940 -0.594 -2.359
C -0.249 -2.514 -3.476
H -2.414 -1.521 2.950
C 0.576 1.010 0.824
C 0.558 0.573 5.786
N 1.590 1.360 5.956
H 1.639 -1.287 -1.885
H -2.269 1.645 -2.717
H -0.791 -1.615 -1.631
C 2.155 1.893 4.838
C 0.810 0.649 -1.501
H 1.771 1.146 -1.373
C -1.407 -0.284 -3.181
C 0.005 0.253 4.518
H -2.372 -0.776 -3.330
H -1.054 0.048 -4.163
C -0.220 1.619 -2.056
H 0.167 1.992 -3.008
H -0.511 -1.781 -5.371
H -1.576 -1.040 5.240
H 0.484 -3.181 -3.020
H -1.978 0.625 -1.316
H 2.199 2.131 2.720
H -1.205 -3.051 -3.495
H 0.108 0.146 6.676
SMILES: NC[C@@H]1CCC[C@@H](OC(=O)c2nccc3cnccc23)C1

37
C12H22N2O
O 2.317 2.167 -1.660
H -0.755 -2.719 0.195
C 0.507 0.351 -0.260
H 1.460 0.229 4.176
C -1.340 1.518 -1.567
H -0.489 0.857 1.564
H 0.093 2.440 -0.285
C 0.080 1.623 -1.014
C 1.199 -2.060 -0.386
C 0.172 -2.413 0.686
H -2.622 -0.241 1.124
H -1.622 2.452 -2.059
H 1.417 -1.946 2.951
H -2.028 -0.913 -0.381
H -3.335 1.127 -0.840
N 0.801 2.086 -3.320
H 0.511 -3.271 1.271
C -2.323 1.213 -0.442
H 1.352 -2.912 -1.050
H -0.170 -1.099 -1.730
H 1.497 -0.583 -1.932
C -0.115 -1.238 1.624
C 1.166 1.987 -2.015
H -0.145 1.963 -3.621
C -0.508 0.029 0.849
H 1.887 -0.524 2.034
H 2.166 -1.845 0.077
H -1.399 0.722 -2.316
H 1.506 2.340 -3.987
H 0.024 -0.520 4.274
C 0.744 -0.843 -1.186
C 1.056 -0.982 2.572
N 0.657 -0.059 3.634
H 1.468 0.588 0.204
H -0.969 -1.513 2.257
H -2.326 2.050 0.262
C -1.931 -0.061 0.298
SMILES: NC[C@@H]1CCC[C@@H]2[C@H]1CCC[C@@H]2C(N)=O